**Enthalpies of isomers, calculated (isolated molecules, 298.15 K)**

C10H10ClF3OS (±1.1 kJ/mol)

| isomer | enthalpy above the lowest of these (kJ/mol) |
| --- | --- |
| C[S@@](=O)[C@@H](Cl)Cc1ccc(C(F)(F)F)cc1 | 0 |
| C[S@@](=O)[C@H](Cl)Cc1ccc(C(F)(F)F)cc1 | 4 |

C14H12O3 (±3 kJ/mol)

| isomer | enthalpy above the lowest of these (kJ/mol) |
| --- | --- |
| O=C(/C=C/[C@@H](O)c1ccccc1)c1ccco1 | 183 |
| O=C(O)Cc1ccc(Oc2ccccc2)cc1 | 26 |
| CC(=O)Oc1ccc2cccc(C(C)=O)c2c1 | 0 |
| O=C(COc1ccccc1)Oc1ccccc1 | 89 |

C9H8FNO3 (±1 kJ/mol)

| isomer | enthalpy above the lowest of these (kJ/mol) |
| --- | --- |
| CC(=O)Oc1ccc(F)cc1/C=N/O | 0 |
| CC(=O)Oc1ccc(F)cc1/C=N\O | 10 |

C4H9BN2O4 (±0.9 kJ/mol)

| isomer | enthalpy above the lowest of these (kJ/mol) |
| --- | --- |
| CC(=O)N/C(CB(O)O)=N\O | 0 |
| CC(=O)N/C(CB(O)O)=N/O | 8 |